Computed bonds broken and formed (gas phase, 298.15 K, bond dissociation enthalpies in kJ/mol, ±2 kJ/mol):

CCC=CC(F)(F)F + hydrogen bromide, Br → CCC=CBr + fluoroform, FC(F)F; broken C-C in CCC=CC(F)(F)F 463.8, Br-H in hydrogen bromide, Br 364.7; formed C-Br in CCC=CBr 340.0, C-H in fluoroform, FC(F)F 446.1; ΔH 828.5 - 786.1 = 42.4 kJ/mol

CC(C)CC(C)C(C)C + methane, C → CC(C)CC(C)C(C)(C)C + hydrogen, [H][H]; broken C-H in CC(C)CC(C)C(C)C 400.0, C-H in methane, C 438.0; formed C-C in CC(C)CC(C)C(C)(C)C 352.6, H-H in hydrogen, [H][H] 435.4; ΔH 838.0 - 788.0 = 50.0 kJ/mol

COC(N)(C#N)CCF + hydrogen sulfide, S → COC(N)(C#N)CS + fluoromethane, CF; broken C-C in COC(N)(C#N)CCF 393.8, S-H in hydrogen sulfide, S 380.5; formed C-S in COC(N)(C#N)CS 325.2, C-H in fluoromethane, CF 422.7; ΔH 774.3 - 747.9 = 26.4 kJ/mol

NCCSCC1CC1 + methane, C → CSCC1CC1 + ethylamine, CCN; broken S-C in NCCSCC1CC1 311.2, C-H in methane, C 438.0; formed S-C in CSCC1CC1 307.4, C-H in ethylamine, CCN 425.7; ΔH 749.2 - 733.1 = 16.1 kJ/mol

OCCC1CCCN1 + hydrogen peroxide, OO → OC1CCCN1 + ethylene glycol, OCCO; broken C-C in OCCC1CCCN1 355.7, O-O in hydrogen peroxide, OO 209.5; formed C-O in OC1CCCN1 392.2, C-O in ethylene glycol, OCCO 400.5; ΔH 565.2 - 792.7 = -227.5 kJ/mol

CC(=O)OC1C=C1 + hydrogen fluoride, F → fluoromethane, CF + O=COC1C=C1; broken C-C in CC(=O)OC1C=C1 390.0, F-H in hydrogen fluoride, F 570.3; formed C-F in fluoromethane, CF 461.5, C-H in O=COC1C=C1 410.7; ΔH 960.3 - 872.2 = 88.1 kJ/mol